Computed heats of reaction (isolated molecules, 298.15 K, machine-learned potential, ±3 kJ/mol)

reaction: ΔH (kJ/mol), ΔG (kJ/mol), log10 K
- CCC1CCCCC1C=O + CO (methanol) = CCC1CCCCC1C(O)OC: -40, 17, -2.9
- CCC1CCCCC1CN + ClCl (chlorine) = CCC1CC(Cl)CCC1CN + Cl (hydrogen chloride): -136, -136, 23.8
- CCC1CCCCC1CO + ClCl (chlorine) = CCC1CCCCC1C(O)Cl + Cl (hydrogen chloride): -138, -134, 23.4
- CCC1CCCCC1Cc1ccccc1 + ClCl (chlorine) = CCC1CCCCC1Cc1ccccc1Cl + Cl (hydrogen chloride): -124, -118, 20.8
- CCC1CCCCC1F + C (methane) = CC (ethane) + CC1CCCCC1F: 8, 5, -0.9
- CCC1CCCCC1N + ClCl (chlorine) = CCC1CCCCC1(N)Cl + Cl (hydrogen chloride): -159, -156, 27.3
- CCC1CCCCC1N(C)C + ClCl (chlorine) = CC(Cl)C1CCCCC1N(C)C + Cl (hydrogen chloride): -137, -135, 23.6
- CCC1CCCCC1NC(C)=O + ClCl (chlorine) = CCC1CCCC(Cl)C1NC(C)=O + Cl (hydrogen chloride): -137, -131, 23.0
- CCC1CCCCC1OC(C)=O + O (water) = CC(=O)O (acetic acid) + CCC1CCCCC1O: 19, 13, -2.3
- CCC1CCCCC1S + C (methane) = CC (ethane) + CC1CCCCC1S: 7, 5, -0.8
- CCC1CCCCC1S(C)(=O)=O + C (methane) = CC (ethane) + CC1CCCCC1S(C)(=O)=O: 8, 3, -0.5
- CCC1CCCCC1SC + OO (hydrogen peroxide) = CCC1CCCCC1S(C)=O + O (water): -217, -213, 37.3